**Computed conformers (isolated molecules, atoms numbered as in the SMILES, hydrogens last, ±0.1 kcal/mol)**

C1CC[C@H]2C[C@@H]3CNCS[C@H]3C[C@H]2C1

| conformer | shape | energy above the lowest (kcal/mol) |
| --- | --- | --- |
| 1 | differs in other angles | 0.00 |
| 2 | differs in other angles | 2.95 |
| 3 | differs in other angles | 3.29 |
| 4 | differs in other angles | 4.49 |
| 5 | differs in other angles | 5.92 |

C1CC[C@@H]2C[C@@H]3SCS[C@H]3C[C@H]2C1

| conformer | shape | energy above the lowest (kcal/mol) |
| --- | --- | --- |
| 1 | C5 on C4 equatorial; C11 on C12 equatorial; C3 on C4 equatorial; S7 on C6 equatorial; S9 on C10 equatorial; C13 on C12 equatorial | 0.00 |
| 2 | differs in other angles | 6.35 |

C1CC[C@H]2C[C@@H]3SCS[C@@H]3C[C@H]2C1

| conformer | shape | energy above the lowest (kcal/mol) |
| --- | --- | --- |
| 1 | differs in other angles | 0.00 |
| 2 | differs in other angles | 1.20 |
| 3 | differs in other angles | 2.76 |
| 4 | differs in other angles | 3.31 |
| 5 | differs in other angles | 7.20 |